**Calculated bond strengths (isolated molecules, 298.15 K, some bonds left out, machine-learned potential, ±2 kJ/mol)**

**ClC1CCCC(Cc2ccccc2)N1**

| bond | radicals formed | bond dissociation enthalpy (kJ/mol) |
| --- | --- | --- |
| C-Cl | chlorine atom, [Cl] + [CH]1CCCC(Cc2ccccc2)N1 | 350 |
| C-C | ClC1CCC[CH]N1 + benzyl radical, [CH2]c1ccccc1 | 311 |
| C-C | [CH2]C1CCCC(Cl)N1 + phenyl radical, [c]1ccccc1 | 456 |
| C-H | Cl[C]1CCCC(Cc2ccccc2)N1 + hydrogen atom, [H] | 402 |
| C-H | ClC1C[CH]CC(Cc2ccccc2)N1 + hydrogen atom, [H] | 417 |
| C-H | ClC1CC[CH]C(Cc2ccccc2)N1 + hydrogen atom, [H] | 421 |
| C-H | ClC1CCC[C](Cc2ccccc2)N1 + hydrogen atom, [H] | 392 |
| C-H | ClC1CCCC([CH]c2ccccc2)N1 + hydrogen atom, [H] | 375 |
| C-H | ClC1CCCC(Cc2[c]cccc2)N1 + hydrogen atom, [H] | 472 |
| C-H | ClC1CCCC(Cc2c[c]ccc2)N1 + hydrogen atom, [H] | 471 |
| C-H | ClC1CCCC(Cc2cc[c]cc2)N1 + hydrogen atom, [H] | 481 |
| N-H | ClC1CCCC(Cc2ccccc2)[N]1 + hydrogen atom, [H] | 422 |

**ClC1CCCCN1**

| bond | radicals formed | bond dissociation enthalpy (kJ/mol) |
| --- | --- | --- |
| C-Cl | chlorine atom, [Cl] + [CH]1CCCCN1 | 350 |
| C-H | Cl[C]1CCCCN1 + hydrogen atom, [H] | 397 |
| C-H | ClC1C[CH]CCN1 + hydrogen atom, [H] | 418 |
| C-H | ClC1CC[CH]CN1 + hydrogen atom, [H] | 420 |
| C-H | ClC1CCC[CH]N1 + hydrogen atom, [H] | 392 |
| N-H | ClC1CCCC[N]1 + hydrogen atom, [H] | 419 |